Calculated enthalpies of homolysis of C=Cc1ccnc(C(C)C)n1 (isolated molecules, 298.15 K, ±2 kJ/mol)

bond	radicals formed	enthalpy of homolysis (kJ/mol)
C-C	vinyl radical ([CH]=C) + CC(C)c1n[c]ccn1	467.7
C-C	C=Cc1ccn[c]n1 + isopropyl radical (C[CH]C)	419.2
C-C	C=Cc1ccnc([CH]C)n1 + methyl radical ([CH3])	327.1
C-H	[CH]=Cc1ccnc(C(C)C)n1 + hydrogen atom ([H])	467.0
C-H	C=[C]c1ccnc(C(C)C)n1 + hydrogen atom ([H])	464.6
C-H	C=Cc1[c]cnc(C(C)C)n1 + hydrogen atom ([H])	478.2
C-H	C=Cc1c[c]nc(C(C)C)n1 + hydrogen atom ([H])	444.0
C-H	C=Cc1ccnc([C](C)C)n1 + hydrogen atom ([H])	360.4
C-H	[CH2]C(C)c1nccc(C=C)n1 + hydrogen atom ([H])	428.2